Computed reaction energies (gas phase, 298.15 K, ±0.019 to 0.04 eV)

reaction: heat of reaction (eV); Gibbs energy of reaction (eV); log10 K
C#CCCCOS(=O)(=O)O + water, O → C#CCCCO + O=S(=O)(O)O: 0.262; 0.152; -2.6
C#CCCCOS(=O)(=O)O + chlorine, ClCl → C#CCC(Cl)COS(=O)(=O)O + hydrogen chloride, Cl: -1.214; -1.220; 20.6
C#CCCCOS(=O)(=O)O + chlorine, ClCl → C#CCCC(Cl)OS(=O)(=O)O + hydrogen chloride, Cl: -1.191; -1.213; 20.5
C#CCCCOS(=O)(=O)O + methane, C → C#CCCC + COS(=O)(=O)O: 0.278; 0.125; -2.1
Cc1ccc(C=NOC(=O)CP(C)C)cc1 + chlorine, ClCl → Cc1ccc(C=NOC(=O)C(Cl)P(C)C)cc1 + hydrogen chloride, Cl: -1.040; -1.017; 17.2
Cc1ccc(C=NOC(=O)CP(C)C)cc1 + hydrogen, [H][H] → Cc1ccc(CNOC(=O)CP(C)C)cc1: -0.762; -0.349; 5.9
Cc1ccc(C=NOC(=O)CP(C)C)cc1 + chlorine, ClCl → Cc1ccc(C=NOC(=O)CP(C)C)cc1Cl + hydrogen chloride, Cl: -1.291; -1.232; 20.8
Cc1ccc(C=NOC(=O)CP(C)C)cc1 + nitric acid, O[N+](=O)[O-] → Cc1ccc(C=NOC(=O)CP(C)C)c([N+](=O)[O-])c1 + water, O: -1.084; -1.022; 17.3
CC(C)(C)c1cc(C(=O)O)n[nH]1 + methane, C → ethane, CC + CC(C)c1cc(C(=O)O)n[nH]1: 0.227; 0.161; -2.7
CC(C)(C)c1cc(C(=O)O)n[nH]1 + chlorine, ClCl → CC(C)(C)c1[nH]nc(C(=O)O)c1Cl + hydrogen chloride, Cl: -1.028; -0.994; 16.8
CC(C)(C)c1cc(C(=O)O)n[nH]1 + methylamine, CN → CNC(=O)c1cc(C(C)(C)C)[nH]n1 + water, O: -0.406; -0.392; 6.6
CC(C)(C)c1cc(C(=O)O)n[nH]1 → CC(C)(C)c1ccn[nH]1 + carbon dioxide, O=C=O: -0.173; -0.645; 10.9
CCNCS(C)(=O)=O + methane, C → ethane, CC + CNCS(C)(=O)=O: 0.203; 0.172; -2.9
CCNCS(C)(=O)=O + chlorine, ClCl → CCNC(Cl)S(C)(=O)=O + hydrogen chloride, Cl: -1.282; -1.249; 21.1
CCNCS(C)(=O)=O + chlorine, ClCl → CS(=O)(=O)CNCCCl + hydrogen chloride, Cl: -1.230; -1.185; 20.0
CCOCC(=O)O + chlorine, ClCl → O=C(O)COCCCl + hydrogen chloride, Cl: -1.178; -1.154; 19.5
CCOCC(=O)O → CCOC + carbon dioxide, O=C=O: -0.314; -0.761; 12.9
CCOCC(=O)O + methylamine, CN → CCOCC(=O)NC + water, O: -0.426; -0.407; 6.9
CCOCC(=O)O + methane, C → ethane, CC + COCC(=O)O: 0.262; 0.226; -3.8
COC(=O)CC1CO1 + water, O → methanol, CO + carboxymethyloxirane, O=C(O)CC1CO1: 0.214; 0.162; -2.7
COC(=O)CC1CO1 + water, O → COC(=O)CC(O)CO: -1.129; -0.634; 10.7
COC(=O)CC1CO1 + chlorine, ClCl → COC(=O)CC1OC1Cl + hydrogen chloride, Cl: -1.336; -1.296; 21.9
COC(=O)CC1CO1 + chlorine, ClCl → O=C(CC1CO1)OCCl + hydrogen chloride, Cl: -1.220; -1.183; 20.0
COCSCO + chlorine, ClCl → COCSC(O)Cl + hydrogen chloride, Cl: -1.352; -1.316; 22.2
COCSCO + chlorine, ClCl → COC(Cl)SCO + hydrogen chloride, Cl: -1.236; -1.239; 21.0
COCSCO + hydrogen peroxide, OO → COCS(=O)CO + water, O: -2.101; -2.058; 34.8
COCSCO → COCSC=O + hydrogen, [H][H]: 0.552; 0.173; -2.9
C=COCC1CC1 + hydrogen, [H][H] → C=COCCCC: -1.581; -1.249; 21.1
C=COCC1CC1 + chlorine, ClCl → C=COC(Cl)C1CC1 + hydrogen chloride, Cl: -1.378; -1.345; 22.7
C=COCC1CC1 + methane, C → methyl vinyl ether, C=COC + methylcyclopropane, CC1CC1: 0.236; 0.158; -2.7
C=COCC1CC1 + hydrogen, [H][H] → CCOCC1CC1: -1.148; -0.798; 13.5
C=CC(C#CC)OC(C)=O + water, O → CC#CC(CCO)OC(C)=O: -0.573; -0.048; 0.8
C=CC(C#CC)OC(C)=O + hydrogen, [H][H] → C=CC(C=CC)OC(C)=O: -1.802; -1.379; 23.3
C=CC(C#CC)OC(C)=O + hydrogen bromide, Br → CC#CC(OC(C)=O)C(C)Br: -0.862; -0.387; 6.5
C=CC(C#CC)OC(C)=O + hydrogen chloride, Cl → CC#CC(OC(C)=O)C(C)Cl: -0.783; -0.311; 5.3
c1ccc(CC2CNCCO2)cc1 + methane, C → CC1CNCCO1 + toluene, Cc1ccccc1: 0.127; 0.001; -0.0
c1ccc(CC2CNCCO2)cc1 + nitric acid, O[N+](=O)[O-] → O=[N+]([O-])c1ccccc1CC1CNCCO1 + water, O: -1.238; -1.160; 19.6
c1ccc(CC2CNCCO2)cc1 + chlorine, ClCl → Clc1cccc(CC2CNCCO2)c1 + hydrogen chloride, Cl: -1.256; -1.229; 20.8
CC(=O)CNC(=O)c1cccc(Cl)c1 + hydrogen cyanide, C#N → CC(O)(C#N)CNC(=O)c1cccc(Cl)c1: -0.522; 0.046; -0.8
CC(=O)CNC(=O)c1cccc(Cl)c1 + water, O → CC(=O)CN + O=C(O)c1cccc(Cl)c1: 0.286; 0.197; -3.3
CC(=O)CNC(=O)c1cccc(Cl)c1 + water, O → CC(O)(O)CNC(=O)c1cccc(Cl)c1: -0.299; 0.268; -4.5
CC(=O)CNC(=O)c1cccc(Cl)c1 + methanol, CO → COC(C)(O)CNC(=O)c1cccc(Cl)c1: -0.415; 0.226; -3.8